Vibrations, computed (isolated molecules, harmonic):

**CS/C=C\OCC(F)(F)F, C5H7F3OS**

Vibrational wavenumbers, cm⁻¹: 16, 30, 42, 92, 121, 171, 223, 239, 292, 382, 420, 476, 538, 547, 654, 683, 705, 749, 797, 849, 871, 968, 978, 1001, 1040, 1178, 1198, 1207, 1260, 1321, 1356, 1358, 1379, 1444, 1479, 1490, 1493, 1684, 3049, 3056, 3139, 3143, 3151, 3180, 3209
Zero-point energy: 315 kJ/mol
Entropy at 298.15 K (vibrations below 60 cm^-1 counted as 60): 443.3 J/(mol K)
Rotational constants (GHz): 2.781, 0.468, 0.457

**CS/C=C\OCC=O, C5H8O2S**

Vibrational wavenumbers, cm⁻¹: 70, 99, 132, 167, 195, 209, 251, 267, 332, 486, 661, 720, 740, 754, 784, 819, 867, 947, 980, 996, 1016, 1102, 1174, 1295, 1335, 1356, 1392, 1401, 1410, 1472, 1474, 1493, 1662, 1789, 2934, 3043, 3046, 3095, 3139, 3148, 3161, 3202
Zero-point energy: 327 kJ/mol
Entropy at 298.15 K (vibrations below 60 cm^-1 counted as 60): 394.3 J/(mol K)
Rotational constants (GHz): 2.409, 1.473, 1.160

**CS/C=C/OCc1ccc(Cl)cc1, C10H11ClOS**

Vibrational wavenumbers, cm⁻¹: 26, 27, 48, 86, 123, 156, 159, 205, 259, 284, 306, 340, 364, 383, 413, 457, 507, 582, 640, 680, 719, 728, 796, 816, 840, 846, 901, 960, 963, 974, 982, 987, 998, 1034, 1049, 1120, 1123, 1184, 1195, 1231, 1278, 1295, 1314, 1333, 1348, 1354, 1397, 1441, 1474, 1489, 1500, 1532, 1624, 1649, 1655, 3031, 3045, 3103, 3136, 3146, 3172, 3183, 3195, 3207, 3212, 3214
Zero-point energy: 489 kJ/mol
Entropy at 298.15 K (vibrations below 60 cm^-1 counted as 60): 486.6 J/(mol K)
Rotational constants (GHz): 0.911, 0.314, 0.261

**CS/C=C\OCc1ccc(Cl)cc1, C10H11ClOS**

Vibrational wavenumbers, cm⁻¹: 19, 34, 48, 58, 108, 124, 174, 199, 248, 284, 290, 340, 360, 414, 450, 492, 529, 637, 658, 678, 712, 729, 746, 795, 818, 833, 851, 884, 959, 976, 984, 994, 1012, 1034, 1060, 1119, 1124, 1140, 1197, 1223, 1235, 1299, 1316, 1334, 1354, 1372, 1399, 1442, 1478, 1493, 1499, 1532, 1623, 1648, 1679, 3015, 3048, 3099, 3138, 3150, 3156, 3173, 3184, 3203, 3211, 3212
Zero-point energy: 488 kJ/mol
Entropy at 298.15 K (vibrations below 60 cm^-1 counted as 60): 491.7 J/(mol K)
Rotational constants (GHz): 1.054, 0.282, 0.234

**CS/C=C/OCc1ccncc1, C9H11NOS**

Vibrational wavenumbers, cm⁻¹: 30, 36, 51, 106, 149, 174, 188, 224, 305, 309, 374, 382, 404, 484, 546, 633, 676, 728, 741, 798, 806, 836, 890, 901, 962, 975, 979, 987, 999, 1006, 1008, 1049, 1089, 1108, 1187, 1230, 1244, 1262, 1280, 1311, 1348, 1355, 1356, 1404, 1446, 1474, 1489, 1496, 1532, 1614, 1649, 1656, 3033, 3045, 3103, 3136, 3147, 3170, 3176, 3180, 3187, 3207, 3211
Zero-point energy: 484 kJ/mol
Entropy at 298.15 K (vibrations below 60 cm^-1 counted as 60): 458.1 J/(mol K)
Rotational constants (GHz): 1.214, 0.491, 0.407

**CS/C=C\OCc1ccncc1, C9H11NOS**

Vibrational wavenumbers, cm⁻¹: 23, 38, 52, 70, 125, 170, 193, 228, 252, 322, 384, 398, 482, 494, 597, 666, 678, 730, 739, 746, 794, 811, 827, 885, 897, 974, 979, 988, 1007, 1008, 1013, 1061, 1091, 1111, 1144, 1224, 1233, 1245, 1266, 1318, 1353, 1357, 1374, 1406, 1446, 1478, 1493, 1494, 1532, 1612, 1649, 1680, 3018, 3050, 3103, 3140, 3151, 3156, 3169, 3173, 3186, 3196, 3200
Zero-point energy: 483 kJ/mol
Entropy at 298.15 K (vibrations below 60 cm^-1 counted as 60): 462.3 J/(mol K)
Rotational constants (GHz): 1.564, 0.434, 0.364